# Computed conformers (isolated molecules, atoms numbered as in the SMILES, hydrogens last, machine-learned potential, ±0.1 kcal/mol)

## COc1ccc(NC(=O)Nc2ccccc2)cc1

| conformer | shape | ΔE (kcal/mol) |
| --- | --- | --- |
| 1 | C1-O2-C3-C4 178°; C5-C6-N7-C8 109°; C6-N7-C8-O9 -173°; N7-C8-N10-C11 180°; C8-N10-C11-C12 -10° | 0.00 |
| 2 | C1-O2-C3-C4 180°; C5-C6-N7-C8 179°; C6-N7-C8-O9 4°; N7-C8-N10-C11 -3°; C8-N10-C11-C12 -126° | 0.62 |
| 3 | C1-O2-C3-C4 1°; C5-C6-N7-C8 167°; C6-N7-C8-O9 0°; N7-C8-N10-C11 4°; C8-N10-C11-C12 -57° | 0.92 |
| 4 | C1-O2-C3-C4 0°; C5-C6-N7-C8 -14°; C6-N7-C8-O9 1°; N7-C8-N10-C11 -180°; C8-N10-C11-C12 -14° | 1.32 |

## COc1ccc(NC(=O)Nc2cccs2)cc1

| conformer | shape | ΔE (kcal/mol) |
| --- | --- | --- |
| 1 | C1-O2-C3-C4 -180°; C5-C6-N7-C8 -72°; C6-N7-C8-O9 -172°; N7-C8-N10-C11 177°; C8-N10-C11-C12 180° | 0.00 |
| 2 | C1-O2-C3-C4 179°; C5-C6-N7-C8 106°; C6-N7-C8-O9 -173°; N7-C8-N10-C11 178°; C8-N10-C11-C12 179° | 0.01 |
| 3 | C1-O2-C3-C4 -1°; C5-C6-N7-C8 -69°; C6-N7-C8-O9 -174°; N7-C8-N10-C11 179°; C8-N10-C11-C12 -5° | 1.02 |
| 4 | C1-O2-C3-C4 180°; C5-C6-N7-C8 -179°; C6-N7-C8-O9 0°; N7-C8-N10-C11 180°; C8-N10-C11-C12 -179° | 1.27 |
| 5 | C1-O2-C3-C4 1°; C5-C6-N7-C8 0°; C6-N7-C8-O9 0°; N7-C8-N10-C11 -180°; C8-N10-C11-C12 0° | 2.35 |

## COc1ccc(NC(=O)Nc2ccncc2)cc1

| conformer | shape | ΔE (kcal/mol) |
| --- | --- | --- |
| 1 | C1-O2-C3-C4 179°; C5-C6-N7-C8 -72°; C6-N7-C8-O9 -175°; N7-C8-N10-C11 178°; C8-N10-C11-C12 176° | 0.00 |
| 2 | C1-O2-C3-C4 -2°; C5-C6-N7-C8 -75°; C6-N7-C8-O9 -174°; N7-C8-N10-C11 178°; C8-N10-C11-C12 -7° | 0.01 |
| 3 | C1-O2-C3-C4 180°; C5-C6-N7-C8 -179°; C6-N7-C8-O9 0°; N7-C8-N10-C11 -180°; C8-N10-C11-C12 -179° | 1.47 |
| 4 | C1-O2-C3-C4 179°; C5-C6-N7-C8 20°; C6-N7-C8-O9 -2°; N7-C8-N10-C11 178°; C8-N10-C11-C12 10° | 1.78 |
| 5 | C1-O2-C3-C4 -1°; C5-C6-N7-C8 -10°; C6-N7-C8-O9 -3°; N7-C8-N10-C11 -12°; C8-N10-C11-C12 -34° | 2.03 |